# Enthalpies of isomers, calculated (isolated molecules, 298.15 K)

## C9H11N3O2 (±0.03 eV)

| isomer | relative enthalpy (eV) |
| --- | --- |
| CCOc1cnn(C#N)c1CC(C)=O | 2.769 |
| CN(C)c1cc(CO)cc2onnc12 | 2.924 |
| O=C(Oc1ccncc1)C1NCCN1 | 1.449 |
| CC(=O)[C@H]1CCc2c(O)ncnc2N1 | 0.000 |
| CC(C)COC(=O)c1nc(C#N)c[nH]1 | 0.688 |
| CC(C)(C)OC(=O)c1cn(C#N)cn1 | 1.298 |

## C10H10ClNO3 (±0.011 eV)

| isomer | relative enthalpy (eV) |
| --- | --- |
| O=C(CCCl)O/N=C/Oc1ccccc1 | 0.023 |
| O=C(CCCl)O/N=C\Oc1ccccc1 | 0.000 |